# Reaction thermochemistry, computed (isolated molecules, 298.15 K, ±1.8 to 4 kJ/mol)

| reaction | ΔH (kJ/mol) | ΔG (kJ/mol) |
| --- | --- | --- |
| O=C(O)CC(Cl)=Cc1ccc(Cl)cc1 ⇌ O=C(O)C=C=Cc1ccc(Cl)cc1 + Cl (hydrogen chloride) | 98.4 | 52.0 |
| CN(C)CNS(=O)(=O)c1cc(Cl)ccc1Cl + Cl (hydrogen chloride) ⇌ CN(C)CNS(=O)(=O)c1cccc(Cl)c1 + ClCl (chlorine) | 111.6 | 106.9 |
| CS(=O)(=O)C1(Cl)CCCC(O)O1 + Cl (hydrogen chloride) ⇌ CS(=O)(=O)C1CCCC(O)O1 + ClCl (chlorine) | 124.2 | 120.6 |
| C=N + CC1CC1 (methylcyclopropane) ⇌ N=CC1CC1 + C (methane) | -42.2 | -35.3 |